Computed conformers of O=[N+]([O-])c1cccc(CS)c1 (isolated molecules, atoms numbered as in the SMILES, hydrogens last, ±0.4 kJ/mol)

conformer: shape | relative energy (kJ/mol)
- 1: O1-N2-C4-C5 -180°; C7-C8-C9-S10 -72°; C8-C9-S10-H17 -56° | 0.0
- 2: O1-N2-C4-C5 0°; C7-C8-C9-S10 -105°; C8-C9-S10-H17 56° | 1.0
- 3: O1-N2-C4-C5 178°; C7-C8-C9-S10 89°; C8-C9-S10-H17 179° | 3.0